Bond lengths and angles (calculated, gas phase, atoms numbered as in the SMILES, hydrogens last)

C=CC/C=C/C(=C)C:

bond	length (Å)
C1=C2	1.332
C2-C3	1.501
C3-C4	1.500
C4=C5	1.339
C5-C6	1.461
C6=C7	1.341
C6-C8	1.500
C1-H9	1.082
C1-H10	1.080
C2-H11	1.085
C3-H12	1.092
C3-H13	1.093
C4-H14	1.084
C5-H15	1.086
C7-H16	1.081
C7-H17	1.082
C8-H18	1.087
C8-H19	1.091
C8-H20	1.091

angle	value (degrees)
C1-C2-C3	124.2
C2-C3-C4	111.6
C3-C4-C5	124.0
C4-C5-C6	125.3
C5-C6-C7	119.7
C5-C6-C8	118.7
C7-C6-C8	121.6

C=CC/C=C\C(=C)C:

bond	length (Å)
C1=C2	1.332
C2-C3	1.505
C3-C4	1.496
C4=C5	1.340
C5-C6	1.473
C6=C7	1.338
C6-C8	1.502
C1-H9	1.082
C1-H10	1.080
C2-H11	1.084
C3-H12	1.092
C3-H13	1.094
C4-H14	1.084
C5-H15	1.086
C7-H16	1.081
C7-H17	1.082
C8-H18	1.088
C8-H19	1.091
C8-H20	1.091

angle	value (degrees)
C1-C2-C3	125.4
C2-C3-C4	114.5
C3-C4-C5	126.8
C4-C5-C6	127.3
C5-C6-C7	122.7
C5-C6-C8	115.4
C7-C6-C8	121.9